Computed geometry (gas phase, Å, at the energy minimum)

29
C13H13FN2
H -4.488 1.947 1.283
C -1.924 1.428 -0.872
C 0.758 -0.632 0.138
H 2.080 0.733 -2.666
H -1.731 1.059 -1.872
C -1.119 2.319 1.205
C -3.476 1.923 0.903
H 0.364 -3.778 0.429
C 1.251 -1.912 -0.051
N 2.181 -3.701 1.421
H 1.223 2.292 0.087
F 3.000 -1.636 -3.030
C -3.224 1.461 -0.386
C -0.857 1.856 -0.081
H -0.299 2.654 1.828
C 1.816 0.023 -1.895
C -2.421 2.353 1.697
C 1.043 0.367 -0.799
H 2.767 -3.035 1.908
H 0.626 2.311 -1.560
C 0.985 -3.031 0.925
C 2.254 -1.294 -1.975
H -2.608 2.714 2.699
N 2.004 -2.243 -1.118
H 0.416 -2.647 1.770
H 0.148 -0.411 1.003
H -4.040 1.125 -1.010
H 2.721 -4.027 0.629
C 0.552 1.783 -0.609
SMILES: NCc1cc(Cc2ccccc2)cc(F)n1

21
C7H12ClN
C -2.776 1.217 -0.827
H -1.497 1.784 0.883
H -3.054 -0.770 0.124
C -0.510 0.176 -0.184
H 3.009 0.712 1.372
H 2.755 -1.799 -1.115
H -2.638 0.780 -1.805
H 0.876 1.265 0.960
H -3.265 2.179 -0.823
C -1.690 0.975 0.191
H -0.679 -0.654 -0.859
C 1.764 -1.406 -0.903
H 1.280 -1.149 -1.843
H 3.847 -0.582 0.459
H -3.686 0.622 1.112
N 1.897 -0.218 -0.087
C 0.719 0.446 0.269
H 1.177 -2.180 -0.399
C -3.026 0.290 0.326
Cl 2.590 -1.438 2.266
C 2.907 -0.249 0.882
SMILES: CN(/C=C/C1CC1)CCl

21
C7H12ClN
C 0.950 -2.179 -1.854
H -0.317 1.951 2.883
H 0.633 2.990 1.808
H 1.754 -2.027 -2.557
H 1.394 1.585 2.562
C -0.376 -1.550 -2.152
Cl -2.511 1.917 0.942
H -0.293 -0.464 2.292
H -1.267 -2.081 -1.853
H -0.102 -2.211 0.675
C 0.100 -1.196 0.357
H -0.582 2.724 -0.160
C 0.473 1.962 2.126
C 0.495 -0.993 -1.046
C -0.852 1.715 0.134
H -1.054 1.085 -0.722
C -0.036 -0.225 1.265
N 0.126 1.152 0.970
H 0.952 -3.138 -1.358
H -0.471 -0.967 -3.055
H 0.983 -0.050 -1.254
SMILES: CN(/C=C\C1CC1)CCl

27
C10H14O2S
S -1.333 -2.139 -0.312
C 0.274 -1.877 0.417
H 1.826 0.187 2.700
H -0.415 -0.646 2.000
O -1.364 -3.504 -0.756
C -0.032 2.951 -1.087
H -0.153 3.838 -1.692
C -0.972 2.634 -0.114
C 1.068 2.120 -1.276
H -0.586 -1.413 -2.425
H -1.830 3.273 0.040
C 1.728 -0.681 2.050
H -2.355 -1.340 -2.209
C 0.407 -0.624 1.283
H 2.580 -0.690 1.370
H 1.807 2.362 -2.028
H 1.006 -1.909 -0.391
C -1.390 -1.122 -1.755
H 1.777 -1.580 2.662
O -2.323 -1.663 0.613
H 0.404 -2.778 1.021
H -1.564 1.226 1.397
C 0.277 0.644 0.473
C -0.818 1.487 0.660
H -1.322 -0.074 -1.479
H 2.081 0.340 -0.660
C 1.221 0.978 -0.500
SMILES: C[C@H](CS(C)(=O)=O)c1ccccc1

24
C7H12NO3P
H -2.896 -0.149 -0.861
H 0.600 2.949 3.150
H 0.196 1.388 3.921
H 2.519 -0.080 0.697
H -0.847 2.035 2.639
H 1.651 0.245 -1.547
H 1.376 -2.637 0.958
H -1.774 -1.484 -1.198
N 1.382 -1.859 0.320
H -0.010 1.217 -3.368
C 0.869 -1.736 -0.946
C -1.913 -0.562 -0.635
O 0.501 -2.540 -1.760
H -0.613 -0.453 -3.235
P -0.673 0.717 -1.080
C 0.646 0.088 1.701
C -0.761 0.576 -2.909
C 0.926 -0.202 -0.869
O 1.000 1.338 2.007
O -0.235 -0.528 2.247
H -1.743 0.919 -3.235
H -1.872 -0.772 0.432
C 1.497 -0.434 0.571
C 0.176 1.964 3.000
SMILES: COC(=O)[C@H]1NC(=O)[C@H]1P(C)C